Electron affinities of radicals, calculated (isolated molecules, 298.15 K, ±3 kJ/mol)

{"radical": "[CH2]C(=O)C(=O)CO", "anion": "[CH2-]C(=O)C(=O)CO", "electron_affinity_kj_per_mol": 263.1}
{"radical": "CC(=O)C(=O)[CH]O", "anion": "CC(=O)C(=O)[CH-]O", "electron_affinity_kj_per_mol": 196.6}
{"radical": "CC(=O)C(=O)C[O]", "anion": "CC(=O)C(=O)C[O-]", "electron_affinity_kj_per_mol": 265.9}
{"radical": "C=CC(OC=CB([O])O)c1ccc(Cl)cc1", "anion": "C=CC(OC=CB([O-])O)c1ccc(Cl)cc1", "electron_affinity_kj_per_mol": 313.9}
{"radical": "O=C([CH]C(CCO)C(=O)c1cnoc1)Nc1nnco1", "anion": "O=C([CH-]C(CCO)C(=O)c1cnoc1)Nc1nnco1", "electron_affinity_kj_per_mol": 303.1}
{"radical": "O=C(C[C](CCO)C(=O)c1cnoc1)Nc1nnco1", "anion": "O=C(C[C-](CCO)C(=O)c1cnoc1)Nc1nnco1", "electron_affinity_kj_per_mol": 327.1}
{"radical": "O=C(CC(CCO)C(=O)c1cnoc1)[N]c1nnco1", "anion": "O=C(CC(CCO)C(=O)c1cnoc1)[N-]c1nnco1", "electron_affinity_kj_per_mol": 375.7}
{"radical": "[CH2]C(=O)C(NC(=O)c1ccccc1)C(C)(C)C", "anion": "[CH2-]C(=O)C(NC(=O)c1ccccc1)C(C)(C)C", "electron_affinity_kj_per_mol": 243.7}
{"radical": "CC(=O)[C](NC(=O)c1ccccc1)C(C)(C)C", "anion": "CC(=O)[C-](NC(=O)c1ccccc1)C(C)(C)C", "electron_affinity_kj_per_mol": 180.9}
{"radical": "CC(=O)C([N]C(=O)c1ccccc1)C(C)(C)C", "anion": "CC(=O)C([N-]C(=O)c1ccccc1)C(C)(C)C", "electron_affinity_kj_per_mol": 319.8}
{"radical": "C=Cc1cccc(C(=O)[CH]CC)c1", "anion": "C=Cc1cccc(C(=O)[CH-]CC)c1", "electron_affinity_kj_per_mol": 196.6}